**Conformers of C=C/C=C/C(=O)[Si](C)(C)C, computed (gas phase, atoms numbered as in the SMILES, hydrogens last, ±0.4 kJ/mol)**

{"conformer": "1", "shape": "C1-C2-C3-C4 180°; C3-C4-C5-O6 180°; C4-C5-Si7-C8 61°", "delta_e_kj_per_mol": 0.00}
{"conformer": "2", "shape": "C1-C2-C3-C4 180°; C3-C4-C5-O6 0°; C4-C5-Si7-C8 179°", "delta_e_kj_per_mol": 4.51}
{"conformer": "3", "shape": "C1-C2-C3-C4 -27°; C3-C4-C5-O6 -178°; C4-C5-Si7-C8 179°", "delta_e_kj_per_mol": 13.02}
{"conformer": "4", "shape": "C1-C2-C3-C4 -30°; C3-C4-C5-O6 -3°; C4-C5-Si7-C8 179°", "delta_e_kj_per_mol": 17.36}